Distorted molecules: calculated positions (Å) and forces (kJ/mol/Å, ±0.9); atoms in the order of the SMILES, hydrogens last

# CSCC[C@@H](Br)c1ccc(F)cc1

Energy above the relaxed shape: 220.4 kJ/mol

C1: at (-3.542, -1.388, -1.176); force (-70.6, 4.5, 310.3)
S2: at (-2.699, 0.124, -0.834); force (154.5, 139.0, 52.5)
C3: at (-0.951, -0.208, -1.517); force (-414.8, -49.0, -21.4)
C4: at (-0.249, -1.346, -0.960); force (-217.2, -90.5, 150.5)
C5: at (0.063, -1.132, 0.455); force (76.3, 43.2, 368.0)
Br6: at (1.021, -2.683, 1.170); force (14.9, -69.6, -0.8)
C7: at (0.926, 0.052, 0.930); force (-97.8, 168.2, -137.1)
C8: at (0.395, 1.192, 1.619); force (-311.1, -380.3, -52.0)
C9: at (1.060, 2.349, 1.768); force (53.9, 0.1, -2.9)
C10: at (2.277, 2.411, 1.122); force (117.0, 288.2, 291.1)
F11: at (2.996, 3.584, 1.491); force (-57.6, -158.8, -122.0)
C12: at (2.900, 1.369, 0.504); force (-466.8, 116.4, 228.1)
C13: at (2.158, 0.260, 0.351); force (33.6, -363.1, -166.0)
H14: at (-4.591, -1.185, -0.675); force (194.1, -84.9, -132.3)
H15: at (-2.974, -2.193, -0.652); force (-91.5, 25.7, -44.1)
H16: at (-3.514, -1.495, -2.207); force (-63.5, -67.6, -178.7)
H17: at (-0.449, 0.688, -1.463); force (107.4, 193.4, 30.7)
H18: at (-1.211, -0.405, -2.522); force (14.9, -9.7, -131.2)
H19: at (-0.773, -2.312, -1.097); force (10.0, 55.5, 14.9)
H20: at (0.575, -1.391, -1.526); force (346.0, -59.0, -178.2)
H21: at (-0.797, -1.113, 1.138); force (-16.4, -5.4, -73.9)
H22: at (-0.682, 1.052, 1.944); force (139.9, 43.4, 2.6)
H23: at (0.664, 3.046, 2.470); force (13.9, 89.0, -14.6)
H24: at (3.715, 1.535, 0.044); force (577.3, 79.5, -291.0)
H25: at (2.577, -0.559, -0.317); force (-46.2, 92.1, 97.5)

# C=C[C@@H](S/C=C/c1ccc([N+](=O)[O-])cc1)[S@](C)=O

Energy above the relaxed shape: 234.8 kJ/mol

C1: at (0.490, -5.150, -1.259); force (553.2, -693.0, -223.8)
C2: at (-0.430, -4.340, -1.148); force (-329.9, 681.0, 256.2)
C3: at (-0.177, -2.977, -0.372); force (-726.8, -271.4, -71.2)
S4: at (-1.223, -1.634, -1.141); force (130.8, -4.4, 96.1)
C5: at (-0.343, -0.199, -0.439); force (-51.2, -489.4, 216.4)
C6: at (-0.306, 0.886, -1.108); force (159.9, 307.6, 380.3)
C7: at (0.136, 2.148, -0.498); force (40.3, 34.3, -220.3)
C8: at (0.361, 3.201, -1.419); force (143.4, 135.9, 354.2)
C9: at (0.974, 4.422, -0.872); force (-234.6, -67.5, -660.9)
C10: at (1.196, 4.567, 0.402); force (66.2, -72.0, 291.6)
N11: at (1.768, 5.808, 0.884); force (-38.8, -4.3, -5.5)
O12: at (1.954, 5.897, 2.080); force (31.0, 29.8, 52.9)
O13: at (1.970, 6.679, 0.058); force (27.8, 41.9, 0.1)
C14: at (0.980, 3.510, 1.280); force (48.6, -102.6, 236.5)
C15: at (0.450, 2.287, 0.848); force (24.9, 122.4, 30.0)
S16: at (-0.554, -3.276, 1.444); force (18.6, -278.3, -173.5)
C17: at (-2.326, -3.763, 1.365); force (100.3, -50.9, -79.2)
O18: at (-0.463, -1.999, 2.082); force (-9.4, 268.0, 143.1)
H19: at (1.532, -4.982, -0.928); force (-76.2, -6.4, -15.2)
H20: at (0.311, -6.155, -1.843); force (44.7, 188.8, 130.1)
H21: at (-1.417, -4.499, -1.437); force (-139.4, -26.9, -61.8)
H22: at (0.748, -2.711, -0.402); force (562.5, 154.7, -15.6)
H23: at (0.031, -0.419, 0.592); force (-38.5, 50.9, -104.9)
H24: at (-0.691, 0.951, -1.996); force (-194.3, 26.6, -489.4)
H25: at (0.150, 3.071, -2.445); force (-11.3, 9.6, -85.1)
H26: at (1.102, 5.283, -1.589); force (9.6, -104.7, 97.9)
H27: at (1.336, 3.619, 2.351); force (-73.3, -5.1, -143.8)
H28: at (0.243, 1.464, 1.526); force (23.2, 28.6, 7.4)
H29: at (-2.346, -4.807, 0.873); force (-19.9, 160.1, 92.2)
H30: at (-2.784, -2.977, 0.724); force (-20.3, -59.5, 69.1)
H31: at (-2.588, -3.760, 2.450); force (-21.2, -4.1, -104.2)

# C[S@@](=O)c1cccc(Oc2ccccc2)c1

Energy above the relaxed shape: 264.4 kJ/mol

C1: at (2.054, 0.283, 3.555); force (-90.4, 140.1, -102.5)
S2: at (2.501, -0.587, 1.993); force (107.6, -122.1, 269.1)
O3: at (1.621, -1.791, 2.058); force (4.7, 61.6, -69.4)
C4: at (1.936, 0.627, 0.909); force (-390.8, -345.2, -25.0)
C5: at (2.596, 1.704, 0.585); force (-67.3, 394.3, -303.6)
C6: at (2.029, 2.634, -0.369); force (70.3, -389.3, 303.0)
C7: at (0.841, 2.352, -0.913); force (-209.3, 442.1, -386.9)
C8: at (0.133, 1.255, -0.642); force (-16.3, -409.6, 249.4)
O9: at (-1.106, 1.114, -1.220); force (-0.4, -109.8, 19.7)
C10: at (-1.620, -0.203, -1.316); force (11.4, -44.4, -93.1)
C11: at (-0.853, -1.229, -1.960); force (-277.9, 6.8, 147.8)
C12: at (-1.375, -2.472, -2.153); force (-747.6, 503.9, 363.5)
C13: at (-2.872, -2.604, -1.718); force (480.1, -268.4, -211.9)
C14: at (-3.555, -1.617, -1.151); force (-285.1, -115.0, 28.4)
C15: at (-2.947, -0.426, -0.980); force (165.8, 328.3, 36.0)
C16: at (0.700, 0.294, 0.336); force (-128.3, 302.0, -254.7)
H17: at (0.908, 0.370, 3.544); force (169.5, 1.3, 3.3)
H18: at (2.385, -0.290, 4.386); force (16.8, -77.7, 45.9)
H19: at (2.583, 1.269, 3.620); force (-69.1, -65.9, -25.6)
H20: at (3.477, 1.970, 1.010); force (253.0, 53.0, 121.3)
H21: at (2.504, 3.502, -0.479); force (167.5, 310.6, -81.9)
H22: at (0.326, 3.160, -1.678); force (132.3, -207.5, 189.8)
H23: at (0.105, -1.063, -2.182); force (349.2, 83.3, -86.8)
H24: at (-0.940, -3.261, -2.478); force (289.7, -461.2, -221.4)
H25: at (-3.258, -3.598, -1.901); force (-33.7, 13.2, 15.1)
H26: at (-4.635, -1.810, -0.886); force (130.5, 51.7, -20.9)
H27: at (-3.466, 0.458, -0.665); force (-34.3, 12.3, 42.3)
H28: at (0.092, -0.542, 0.564); force (2.2, -88.4, 49.1)